Electron affinities of radicals, computed (isolated molecules, 298.15 K, from a machine-learned potential, ±2 kJ/mol)

{"radical": "NCOC(=O)[C](N)C(=O)O", "anion": "NCOC(=O)[C-](N)C(=O)O", "electron_affinity_kj_per_mol": 193}
{"radical": "NCOC(=O)C(N)C([O])=O", "anion": "NCOC(=O)C(N)C(=O)[O-]", "electron_affinity_kj_per_mol": 401}